Geometry (computed, gas phase, Å, at the energy minimum)

49
C17H28N2OS
H -2.2521 3.1311 1.1720
C -1.6714 -2.7495 -0.6704
H -3.2373 -6.9978 0.4057
H -2.0789 1.7392 -0.7753
C 2.0972 1.6993 -0.9298
O 2.8601 3.9264 0.0309
H -1.2970 4.2038 -0.7687
H 0.2631 0.6944 0.5863
H 2.4782 0.7644 -0.5250
H 1.6960 2.5726 1.0435
C -0.5893 3.8204 -0.0282
C -2.4100 -3.6774 0.2794
H 0.2909 1.6500 -2.2867
C -2.8296 -4.9957 -0.3610
H 4.5891 5.5568 1.1364
N -1.5411 1.5194 0.0587
H -1.0145 -6.4860 1.2314
H -2.3308 -2.5359 -1.5193
C 5.0207 4.6878 0.6439
C -0.2820 0.8970 -0.3422
C 0.5951 -1.0535 -1.5915
C 0.5820 1.7855 -1.2431
C 1.9031 2.9052 0.0177
H -0.5464 -1.6469 0.7934
N 1.5360 -1.5447 -2.0511
H -0.2953 4.6666 0.5973
S -1.3678 -4.1498 1.7150
H -0.7017 2.4881 1.6778
H 0.9226 3.9019 -1.5719
H -2.1143 -0.9397 0.4257
C 4.0535 3.5306 0.6830
H -1.2994 -0.2678 -1.8204
H 3.8282 3.2447 1.7175
C 0.6235 3.2577 -0.7439
C -1.2987 2.7548 0.8027
H -0.7942 -3.2700 -1.0620
H -2.0216 -6.2605 2.6695
H 2.6947 1.9964 -1.7908
H -3.7101 -4.8552 -0.9894
H -3.2908 -3.1637 0.6717
H 4.4759 2.6532 0.1814
C -3.0722 -5.9836 0.7698
C -1.8356 -5.9117 1.6568
H 5.2508 4.9540 -0.3856
C -1.2533 -1.4420 -0.0144
H 5.9476 4.4241 1.1509
H -3.9513 -5.6807 1.3408
H -2.0158 -5.3560 -0.9954
C -0.6058 -0.4574 -0.9931
SMILES: CCO[C@@H]1C[C@@H]2[C@H]1CCN[C@H]2[C@@H](C#N)CC[C@H]1CCCS1

49
C17H28N2OS
H 0.5955 0.7598 4.6908
H -3.7073 -0.1952 5.0799
S 0.8283 1.2257 -4.5024
N 3.7664 -1.6539 -0.8757
H -1.2946 0.1488 -6.3717
H -0.3573 1.2689 0.5872
C -0.0257 -1.1924 -5.2693
O -2.3237 -0.3278 3.6378
C 1.3550 0.0176 0.8956
C 0.7276 0.8788 -6.2903
H -0.3013 0.1523 -1.3402
H -1.6097 0.8181 5.9830
C -1.1817 -0.5427 1.4607
C 1.3178 -0.8527 -0.3709
H 2.8621 -1.0560 1.7273
H 0.2008 -1.9464 -2.6213
H 0.7228 -1.7406 -0.1407
H -0.8001 -1.4710 1.8845
H 2.4703 1.0034 3.0653
H -2.3963 1.1145 2.1801
H -1.0196 -0.0875 -3.7137
C 0.5805 0.2121 3.7481
C -2.3002 1.4033 5.3782
H 1.7340 -1.2442 -3.1349
H -0.7832 -1.9730 -5.1871
H 0.9464 -1.6764 -5.3924
C 0.7217 -0.1373 -1.5864
H 1.7092 0.5774 -6.6515
H 0.1577 -0.7711 3.9546
H -1.8404 -0.7580 0.6213
H -0.2245 2.0326 2.8898
C 0.7109 -1.0017 -2.8393
H -3.8049 1.0837 3.8656
C 1.9915 0.0240 3.2216
N 1.9316 -0.7523 1.9870
C -1.7140 0.3550 2.5798
H 2.5940 -0.5275 3.9419
H 1.2835 0.7806 -1.7761
C 0.0028 -0.3375 -4.0076
C -0.2820 -0.2526 -6.4372
H -1.7274 2.1267 4.7997
H -2.9632 1.9546 6.0450
C -0.2851 0.9550 2.7343
H 0.4246 1.7851 -6.8084
C -3.1152 0.4932 4.4794
H -0.1765 -0.7511 -7.4008
C -0.0407 0.4830 1.2734
C 2.6787 -1.3175 -0.6689
H 1.9611 0.9124 0.6747
SMILES: CCO[C@@H]1C[C@H]2[C@@H]1CCN[C@H]2[C@H](C#N)CC[C@@H]1CCCS1

39
C13H24O2
H 0.2784 -0.1604 -3.7664
H 1.8461 1.4926 -0.4960
H -4.0793 -0.0129 0.0500
C -1.4830 1.3396 1.9244
H -2.4583 0.3940 -1.7247
H -2.1646 1.8377 2.6143
H -0.1325 2.9453 1.2692
H 1.3787 1.1161 1.1655
H 1.3476 -0.7984 -1.1685
H -0.3716 -2.0766 0.0669
H -2.3207 -0.6561 1.6682
C -2.1777 0.2595 1.0878
H 4.5164 -1.4050 1.9648
C -0.1262 -1.0675 0.4012
H -4.1658 0.9719 1.5040
H -0.6787 0.8979 2.5172
C -0.3173 1.3126 -0.1806
C -0.8915 2.2725 0.8694
H 3.5827 -1.2513 -0.9460
C 3.5382 -0.9535 0.1092
C 4.5477 -1.7241 0.9250
H -0.3992 1.7190 -1.1853
H -2.5441 -1.2519 -1.1210
H -0.3581 -1.7591 -2.1756
H 5.5528 -1.5578 0.5399
C 1.1421 0.9274 0.1134
C 1.2222 -0.5829 -0.1015
H 4.3307 -2.7898 0.8856
C -3.5533 0.7418 0.6320
H -0.0664 -1.0915 1.4922
H -3.4908 1.6447 0.0241
O -0.1843 0.1460 -2.9850
H -1.6444 -1.2907 -3.2908
C -1.1536 -0.0150 -0.0530
O 2.2514 -1.2273 0.6240
C -0.9886 -0.9245 -2.4962
C -1.8531 -0.4348 -1.3518
H -1.6784 2.8921 0.4370
H 3.7467 0.1206 0.1572
SMILES: CCO[C@@H]1C[C@@H]2CC[C@@H](C)[C@]2(CCO)C1

39
C13H24O2
H 0.7902 -0.3320 -3.4542
H 1.0009 0.9989 -1.4507
C -0.7023 0.2367 -0.4840
H 2.5652 -0.5311 -0.5650
H -0.1972 -1.5274 -2.6248
H -3.3651 1.9913 -2.0232
H -0.7322 0.8650 1.6580
H 4.6720 1.3784 1.9507
C -1.2003 0.4154 -2.8366
C 1.5155 -0.7269 -0.3494
H 3.6112 -0.8160 1.4305
C 4.2466 0.7677 2.7444
H 3.8194 1.4288 3.4957
H 2.7599 -0.7800 2.9789
O -3.1511 -2.2560 0.9253
H -1.0638 1.1536 -3.6263
H -3.5158 0.4375 -1.2148
H -3.1207 1.8876 -0.2825
C 0.0672 -0.4695 -2.6518
H -1.7791 -1.0546 1.9094
C 3.1849 -0.1495 2.1884
H -0.7509 -1.9131 -0.0937
C 0.5756 -0.0008 -1.2993
O 2.1634 0.6471 1.6225
H -2.0637 -1.3431 -1.0872
H 0.8597 -0.9261 1.7337
H -3.6953 -2.2994 1.7126
C -0.0795 0.8029 0.7892
C -1.4506 -1.0855 -0.2220
C -2.9512 1.3706 -1.2277
C -1.4727 1.1225 -1.4736
C -2.3651 -1.0702 0.9867
H 5.0458 0.1875 3.2035
H -0.9629 2.0912 -1.4823
H 0.3085 1.8043 0.5897
C 1.1300 -0.1217 1.0382
H 1.3697 -1.8073 -0.3662
H -3.0057 -0.1846 0.9797
H -2.0606 -0.1921 -3.1217
SMILES: CCO[C@@H]1C[C@H]2CC[C@@H](C)[C@]2(CCO)C1